Computed reaction thermochemistry (isolated molecules, 298.15 K, machine-learned potential, ±0.5 kcal/mol):

reaction: type | heat of reaction (kcal/mol)
CN=CC(C)(C)C + methane (C) ⇌ ethane (CC) + CN=CC(C)C: exchange of groups with methane | 5.3
CN=CC(C)(C)C + chlorine (ClCl) ⇌ CC(C)(C)C=NCCl + hydrogen chloride (Cl): chlorination of a saturated carbon | -28.2
CN=CC(C)(C)C + chlorine (ClCl) ⇌ CN=CC(C)(C)CCl + hydrogen chloride (Cl): chlorination of a saturated carbon | -28.8
CN=CC(C)(C)C + hydrogen ([H][H]) ⇌ CNCC(C)(C)C: hydrogenation of the C=N bond | -19.2
N#CCC(=O)OCCl + methane (C) ⇌ acetonitrile (CC#N) + CC(=O)OCCl: exchange of groups with methane | -2.8
N#CCC(=O)OCCl + water (O) ⇌ N#CCC(=O)O + OCCl: hydrolysis of the C(=O)-O bond | 0.3
N#CCC(=O)OCCl + water (O) ⇌ NC(=O)CC(=O)OCCl: addition of water to the C≡N bond | -22.2
N#CCC(=O)OCCl + chlorine (ClCl) ⇌ N#CC(Cl)C(=O)OCCl + hydrogen chloride (Cl): chlorination of a saturated carbon | -19.0
NCOC(=O)CO ⇌ NCOC(=O)C=O + hydrogen ([H][H]): loss of hydrogen from the alcohol | 25.7
NCOC(=O)CO + methane (C) ⇌ CC(=O)OCN + methanol (CO): exchange of groups with methane | 5.6
NCOC(=O)CO + water (O) ⇌ NCO + O=C(O)CO: hydrolysis of the C(=O)-O bond | 4.3
NCOC(=O)CO + chlorine (ClCl) ⇌ NC(Cl)OC(=O)CO + hydrogen chloride (Cl): chlorination of a saturated carbon | -28.6
CC(C)C1CS1 + chlorine (ClCl) ⇌ CC(C)(Cl)C1CS1 + hydrogen chloride (Cl): chlorination of a saturated carbon | -32.0
CC(C)C1CS1 + chlorine (ClCl) ⇌ CC(C)C1SC1Cl + hydrogen chloride (Cl): chlorination of a saturated carbon | -27.6
CC(C)C1CS1 + methane (C) ⇌ ethane (CC) + CCC1CS1: exchange of groups with methane | 4.6
CC(C)C1CS1 + hydrogen peroxide (OO) ⇌ CC(C)C1CS1=O + water (O): oxidation of the sulfur atom with hydrogen peroxide | -49.5
CSC1C=N1 + hydrogen ([H][H]) ⇌ CSC1CN1: hydrogenation of the C=N bond | -35.2
CSC1C=N1 + chlorine (ClCl) ⇌ CSC1(Cl)C=N1 + hydrogen chloride (Cl): chlorination of a saturated carbon | -29.5
CSC1C=N1 + hydrogen peroxide (OO) ⇌ CS(=O)C1C=N1 + water (O): oxidation of the sulfur atom with hydrogen peroxide | -51.3
CSC1C=N1 + chlorine (ClCl) ⇌ ClCSC1C=N1 + hydrogen chloride (Cl): chlorination of a saturated carbon | -27.0
C1=CC2C=CC(C1)C2 + hydrogen bromide (Br) ⇌ BrC1CCC2C=CC1C2: addition of hydrogen bromide to the C=C bond | -18.2
C1=CC2C=CC(C1)C2 + hydrogen bromide (Br) ⇌ BrC1CC2C=CC(C1)C2: addition of hydrogen bromide to the C=C bond | -18.5
C1=CC2C=CC(C1)C2 + hydrogen ([H][H]) ⇌ C1=CC2CCCC1C2: hydrogenation of the C=C bond | -28.6
C1=CC2C=CC(C1)C2 + chlorine (ClCl) ⇌ ClC1C2C=CCC1C=C2 + hydrogen chloride (Cl): chlorination of a saturated carbon | -31.2
O=C(C=CCCO)CS + hydrogen chloride (Cl) ⇌ O=C(CS)C(Cl)CCCO: addition of hydrogen chloride to the C=C bond | -11.5
O=C(C=CCCO)CS + bromine (BrBr) ⇌ O=C(CS)C(Br)C(Br)CCO: addition of bromine to the C=C bond | -24.2
O=C(C=CCCO)CS + hydrogen cyanide (C#N) ⇌ N#CC(O)(C=CCCO)CS: addition of hydrogen cyanide to the carbonyl group | -9.5
O=C(C=CCCO)CS + hydrogen chloride (Cl) ⇌ O=C(CS)CC(Cl)CCO: addition of hydrogen chloride to the C=C bond | -13.0